**Conformers of CON1CC[C@@H](Cl)CC1=O (computed, isolated molecules, atoms numbered as in the SMILES, hydrogens last, ±0.4 kJ/mol)**

conformer	shape	energy above the lowest (kJ/mol)
1	C1-O2-N3-C4 128°	0.0
2	C1-O2-N3-C4 -129°	0.2
3	C1-O2-N3-C4 -95°	2.2
4	C1-O2-N3-C4 100°	5.3